# Conformers (calculated, isolated molecules, atoms numbered as in the SMILES, hydrogens last, machine-learned potential, ±0.4 kJ/mol)

## COC(=O)[C@H]1C[C@@H]1/C=C/c1ccncc1

conformer,shape,ΔE (kJ/mol)
1,C1-O2-C3-O4 1°; O2-C3-C5-C6 149°; C6-C7-C8-C9 19°; C8-C9-C10-C11 -170°,0.00
2,C1-O2-C3-O4 0°; O2-C3-C5-C6 150°; C6-C7-C8-C9 -91°; C8-C9-C10-C11 168°,1.30
3,C1-O2-C3-O4 1°; O2-C3-C5-C6 -33°; C6-C7-C8-C9 -94°; C8-C9-C10-C11 -13°,6.22

## COC(=O)[C@H]1C[C@@H]1/C=C\c1ccncc1

conformer,shape,ΔE (kJ/mol)
1,C1-O2-C3-O4 0°; O2-C3-C5-C6 149°; C6-C7-C8-C9 163°; C8-C9-C10-C11 -146°,0.00
2,C1-O2-C3-O4 -1°; O2-C3-C5-C6 142°; C6-C7-C8-C9 -127°; C8-C9-C10-C11 -32°,2.99
3,C1-O2-C3-O4 -1°; O2-C3-C5-C6 146°; C6-C7-C8-C9 -122°; C8-C9-C10-C11 -37°,3.11
4,C1-O2-C3-O4 0°; O2-C3-C5-C6 148°; C6-C7-C8-C9 48°; C8-C9-C10-C11 -148°,6.14

## COC(=O)/C=C/C1CC1

conformer,shape,ΔE (kJ/mol)
1,C1-O2-C3-O4 0°; O2-C3-C5-C6 -180°; C5-C6-C7-C8 35°,0.00
2,C1-O2-C3-O4 0°; O2-C3-C5-C6 180°; C5-C6-C7-C8 -78°,0.13
3,C1-O2-C3-O4 0°; O2-C3-C5-C6 0°; C5-C6-C7-C8 -78°,2.74

## COC(=O)/C=C\C1CC1

conformer,shape,ΔE (kJ/mol)
1,C1-O2-C3-O4 0°; O2-C3-C5-C6 -179°; C5-C6-C7-C8 145°,0.00
2,C1-O2-C3-O4 0°; O2-C3-C5-C6 6°; C5-C6-C7-C8 -145°,7.15
3,C1-O2-C3-O4 -1°; O2-C3-C5-C6 -14°; C5-C6-C7-C8 -31°,28.44

## COC(=O)/C=C/[C@H]1C[C@@H]1C(=O)OC

conformer,shape,ΔE (kJ/mol)
1,C1-O2-C3-O4 0°; O2-C3-C5-C6 180°; C5-C6-C7-C8 -21°; C8-C9-C10-O11 -32°; C9-C10-O12-C13 180°,0.00
2,C1-O2-C3-O4 0°; O2-C3-C5-C6 179°; C5-C6-C7-C8 -81°; C8-C9-C10-O11 -32°; C9-C10-O12-C13 180°,0.28
3,C1-O2-C3-O4 0°; O2-C3-C5-C6 0°; C5-C6-C7-C8 14°; C8-C9-C10-O11 -32°; C9-C10-O12-C13 -180°,1.77
4,C1-O2-C3-O4 -1°; O2-C3-C5-C6 0°; C5-C6-C7-C8 -82°; C8-C9-C10-O11 -33°; C9-C10-O12-C13 180°,2.85

## COC(=O)/C=C\[C@H]1C[C@H]1C(=O)OC

conformer,shape,ΔE (kJ/mol)
1,C1-O2-C3-O4 0°; O2-C3-C5-C6 179°; C5-C6-C7-C8 147°; C8-C9-C10-O11 20°; C9-C10-O12-C13 -180°,0.00
2,C1-O2-C3-O4 0°; O2-C3-C5-C6 -1°; C5-C6-C7-C8 150°; C8-C9-C10-O11 20°; C9-C10-O12-C13 -180°,8.32
3,C1-O2-C3-O4 0°; O2-C3-C5-C6 179°; C5-C6-C7-C8 148°; C8-C9-C10-O11 -161°; C9-C10-O12-C13 179°,8.70
4,C1-O2-C3-O4 -3°; O2-C3-C5-C6 -21°; C5-C6-C7-C8 -146°; C8-C9-C10-O11 12°; C9-C10-O12-C13 -177°,16.66